Effects of one substituent (computed, gas phase, 298.15 K, ±0.02 eV):

Bond dissociation enthalpy:

substituent	molecule	product	bond dissociation enthalpy (eV)
methoxymethyl	COCC(CO)(OC)OC	[CH2]OC(CO)(COC)OC + [H]	4.099
H	COC(CO)OC	[CH2]OC(CO)OC + [H]	4.183
cyclobutyl	COC(CO)(OC)C1CCC1	[CH2]OC(CO)(OC)C1CCC1 + [H]	4.191
methyl	COC(C)(CO)OC	[CH2]OC(C)(CO)OC + [H]	4.195
dimethylphosphino	COC(CO)(OC)P(C)C	[CH2]OC(CO)(OC)P(C)C + [H]	4.212
cyclopropyl	COC(CO)(OC)C1CC1	[CH2]OC(CO)(OC)C1CC1 + [H]	4.223
4-fluorophenyl	COC(CO)(OC)c1ccc(F)cc1	[CH2]OC(CO)(OC)c1ccc(F)cc1 + [H]	4.240

substituent	molecule	product	bond dissociation enthalpy (eV)
methoxycarbonyl	COC(=O)CC(N)(C#N)CCl	COC(=O)CC([NH])(C#N)CCl + [H]	4.470
cyclopropyl	N#CC(N)(CCl)CC1CC1	N#CC([NH])(CCl)CC1CC1 + [H]	4.506
ethyl	CCCC(N)(C#N)CCl	CCCC([NH])(C#N)CCl + [H]	4.506
4-methylphenyl	Cc1ccc(CC(N)(C#N)CCl)cc1	Cc1ccc(CC([NH])(C#N)CCl)cc1 + [H]	4.508
propynyl	CC#CCC(N)(C#N)CCl	CC#CCC([NH])(C#N)CCl + [H]	4.512
H	CC(N)(C#N)CCl	CC([NH])(C#N)CCl + [H]	4.515
chloro	N#CC(N)(CCl)CCl	N#CC([NH])(CCl)CCl + [H]	4.534

Deprotonation enthalpy:

substituent	molecule	product	deprotonation enthalpy (eV)
trifluoromethoxy	N#CCC(C=O)COC(F)(F)F	N#CC[C-](C=O)COC(F)(F)F	14.473
dihydroxyboryl	N#CCC(C=O)CB(O)O	N#CC[C-](C=O)CB(O)O	14.585
4-(trifluoromethyl)phenyl	N#CCC(C=O)Cc1ccc(C(F)(F)F)cc1	N#CC[C-](C=O)Cc1ccc(C(F)(F)F)cc1	14.794
phenyl	N#CCC(C=O)Cc1ccccc1	N#CC[C-](C=O)Cc1ccccc1	15.024
trimethylsilyl	C[Si](C)(C)CC(C=O)CC#N	C[Si](C)(C)C[C-](C=O)CC#N	15.107
cyclopropyl	N#CCC(C=O)CC1CC1	N#CC[C-](C=O)CC1CC1	15.154
H	CC(C=O)CC#N	C[C-](C=O)CC#N	15.226